Distorted molecules: calculated positions (Å) and forces (eV/Å, ±0.009); atoms in the order of the SMILES, hydrogens last

# C[Si](C)(C)C(=S)CC1CC1

Energy above the relaxed shape: 1.41 eV

atom x y z Fx Fy Fz
C1 -1.25 1.72 -0.71 0.38 2.13 -2.03
Si2 -0.48 0.21 -1.46 -0.75 -0.34 0.41
C3 1.27 0.48 -1.99 0.61 2.49 2.61
C4 -1.50 -0.32 -2.88 2.56 -2.85 -1.47
C5 -0.57 -1.12 -0.06 -2.11 -0.11 -1.34
S6 -2.06 -1.92 0.17 2.37 1.09 -0.11
C7 0.64 -1.30 0.75 -0.37 -2.67 3.06
C8 0.94 -0.13 1.65 -2.02 -1.41 1.85
C9 0.02 0.10 2.96 -1.31 -1.54 -1.87
C10 1.39 -0.33 3.04 2.74 -1.65 1.44
H11 -0.66 2.11 0.10 0.10 0.00 0.95
H12 -1.23 2.65 -1.44 -0.16 -1.83 0.97
H13 -2.29 1.55 -0.45 -0.09 -0.05 0.28
H14 1.38 1.30 -2.73 -0.09 -0.26 0.51
H15 1.84 0.78 -0.99 -0.88 -0.46 -2.27
H16 1.76 -0.36 -2.38 0.77 -1.60 -0.60
H17 -1.45 0.38 -3.71 -0.17 0.24 -0.22
H18 -2.48 -0.58 -2.62 -1.53 -0.15 0.32
H19 -1.02 -1.36 -3.30 -1.10 2.41 0.88
H20 1.54 -1.59 0.23 0.36 0.18 -0.94
H21 0.47 -2.23 1.42 0.16 1.35 -0.75
H22 1.26 0.70 1.15 0.63 2.21 -0.88
H23 -0.78 -0.69 3.12 1.01 1.30 -0.32
H24 -0.24 1.12 3.12 -0.16 0.33 0.33
H25 2.14 0.31 3.49 -0.08 0.55 -0.35
H26 1.69 -1.35 3.38 -0.86 0.66 -0.47

# C=C(/C=C/C#CC)N(C)C

Energy above the relaxed shape: 0.43 eV

atom x y z Fx Fy Fz
C1 -2.05 1.76 -0.63 3.10 -1.53 -3.60
C2 -1.15 0.93 -0.07 -0.08 0.02 2.23
C3 -0.02 0.35 -0.79 -0.62 0.37 -0.67
C4 0.60 -0.77 -0.41 0.19 -1.29 0.87
C5 1.63 -1.40 -1.17 -1.34 1.06 0.94
C6 2.51 -1.95 -1.75 1.67 -0.84 -1.12
C7 3.59 -2.57 -2.53 -0.43 0.10 -0.80
N8 -1.25 0.53 1.34 -2.28 0.27 -2.31
C9 -2.58 0.90 1.91 1.27 -0.75 0.55
C10 -0.18 0.95 2.16 -0.04 1.43 0.96
H11 -1.91 1.90 -1.75 -0.38 0.09 1.50
H12 -2.85 2.18 -0.18 -2.27 1.18 1.41
H13 0.22 0.78 -1.76 0.00 -0.02 0.32
H14 0.32 -1.31 0.52 0.09 0.70 -0.71
H15 4.05 -3.38 -1.99 0.18 -0.11 0.16
H16 3.16 -2.99 -3.47 0.30 0.25 0.52
H17 4.36 -1.83 -2.82 -0.29 -0.27 0.22
H18 -3.39 0.52 1.30 0.05 -0.02 -0.12
H19 -2.62 0.42 2.90 -0.12 0.15 -0.22
H20 -2.68 1.98 2.07 0.01 0.17 -0.12
H21 0.76 0.73 1.68 0.43 0.14 -0.08
H22 -0.24 0.38 3.09 0.16 0.10 0.27
H23 -0.27 2.06 2.40 0.39 -1.19 -0.20

# NC(O)(O)Cc1ccc(C(F)(F)F)cc1

Energy above the relaxed shape: 0.30 eV

atom x y z Fx Fy Fz
N1 -1.58 -2.00 1.20 0.00 0.00 -0.04
C2 -0.97 -2.44 -0.03 0.00 -0.02 0.05
O3 -1.77 -3.46 -0.56 0.00 -0.02 0.00
O4 0.32 -2.88 0.27 -0.01 0.00 0.00
C5 -0.85 -1.41 -1.15 0.07 -0.01 -0.02
C6 -0.17 -0.14 -0.72 0.14 0.24 0.09
C7 1.22 -0.09 -0.56 1.50 0.87 0.41
C8 1.93 1.08 -0.12 -7.09 -0.23 -0.79
C9 1.08 2.20 0.15 1.56 -0.77 -0.09
C10 1.75 3.47 0.57 -0.16 0.05 -0.02
F11 2.11 4.21 -0.49 0.02 0.02 -0.01
F12 2.87 3.24 1.27 0.01 0.00 0.01
F13 0.96 4.24 1.32 0.00 0.07 0.05
C14 -0.30 2.17 0.00 0.24 -0.21 -0.05
C15 -0.92 1.00 -0.43 -0.03 -0.04 -0.01
H16 -1.10 -1.18 1.55 0.00 0.00 0.01
H17 -2.55 -1.75 1.04 0.01 0.00 0.01
H18 -1.90 -4.11 0.14 0.00 0.02 -0.01
H19 0.29 -3.26 1.15 -0.01 0.00 0.00
H20 -1.86 -1.19 -1.51 -0.01 0.02 -0.01
H21 -0.30 -1.88 -1.97 -0.01 -0.01 0.02
H22 1.81 -0.97 -0.77 -0.11 -0.11 -0.05
H23 2.91 1.11 -0.01 3.82 0.10 0.43
H24 -0.89 3.05 0.22 0.04 0.01 0.02
H25 -1.99 0.98 -0.56 0.00 0.00 0.00

# CSCC(=O)SCc1ccncc1

Energy above the relaxed shape: 1.52 eV

atom x y z Fx Fy Fz
C1 2.04 -1.75 0.86 -0.01 2.44 0.80
S2 1.14 -1.59 2.40 -0.38 0.47 0.21
C3 1.29 0.21 2.70 2.61 -1.80 2.29
C4 0.80 1.00 1.65 -3.69 1.13 -1.45
O5 1.37 1.35 0.68 1.67 0.54 -1.54
S6 -0.98 1.37 1.78 0.28 -0.41 0.66
C7 -1.30 1.90 0.09 4.91 -1.87 -0.56
C8 -1.23 0.75 -0.93 1.03 2.88 1.59
C9 -2.05 -0.33 -0.84 -3.41 -2.87 0.29
C10 -2.03 -1.35 -1.78 2.37 0.68 -0.75
N11 -1.04 -1.26 -2.76 -3.79 -4.91 0.00
C12 -0.26 -0.31 -2.85 3.30 5.77 0.80
C13 -0.31 0.83 -1.90 1.84 -0.94 -2.69
H14 1.54 -1.22 0.07 -0.14 0.32 -0.35
H15 2.01 -2.74 0.66 0.00 -3.02 -0.70
H16 3.06 -1.43 0.97 0.27 0.19 0.00
H17 2.39 0.41 2.76 -0.75 -0.06 0.35
H18 0.79 0.41 3.65 0.12 -0.05 0.02
H19 -0.61 2.75 -0.10 -0.44 -0.79 -0.33
H20 -2.22 2.23 0.16 -5.00 1.97 0.20
H21 -2.86 -0.42 -0.09 0.82 0.37 -0.16
H22 -2.60 -2.31 -1.81 0.27 1.29 0.30
H23 0.53 -0.24 -3.66 -1.00 -0.41 0.81
H24 0.42 1.68 -2.01 -0.88 -0.91 0.21